Computed conformers (gas phase, atoms numbered as in the SMILES, hydrogens last, from a machine-learned potential, ±0.4 kJ/mol)

c1cc2c(c(SCC3CC3)c1)OCC2

| conformer | shape | ΔE (kJ/mol) |
| --- | --- | --- |
| 1 | C4-C5-S6-C7 -56°; C5-S6-C7-C8 -62°; S6-C7-C8-C9 162° | 0.0 |
| 2 | C4-C5-S6-C7 -54°; C5-S6-C7-C8 -55°; S6-C7-C8-C9 -149° | 2.7 |
| 3 | C4-C5-S6-C7 -57°; C5-S6-C7-C8 -60°; S6-C7-C8-C9 -151° | 2.7 |
| 4 | C4-C5-S6-C7 57°; C5-S6-C7-C8 175°; S6-C7-C8-C9 149° | 4.9 |
| 5 | C4-C5-S6-C7 -93°; C5-S6-C7-C8 63°; S6-C7-C8-C9 -91° | 4.9 |

c1cc2c(c3c1CCCC3)CCCCCN2

| conformer | shape | ΔE (kJ/mol) |
| --- | --- | --- |
| 1 | differs in other angles | 0.0 |
| 2 | differs in other angles | 15.4 |
| 3 | differs in other angles | 17.5 |
| 4 | differs in other angles | 23.9 |

c1cc2c(c3c1CCCCCC3)CCCC2

| conformer | shape | ΔE (kJ/mol) |
| --- | --- | --- |
| 1 | differs in other angles | 0.0 |
| 2 | differs in other angles | 2.0 |
| 3 | differs in other angles | 21.8 |
| 4 | differs in other angles | 27.6 |

c1cc2c(c3c1CCCCN3)OCCCC2

| conformer | shape | ΔE (kJ/mol) |
| --- | --- | --- |
| 1 | differs in other angles | 0.0 |
| 2 | differs in other angles | 6.9 |
| 3 | differs in other angles | 17.2 |

c1cc2c(c3c1CCNCN3)CCS2

| conformer | shape | ΔE (kJ/mol) |
| --- | --- | --- |
| 1 | differs in other angles | 0.0 |
| 2 | differs in other angles | 0.3 |
| 3 | differs in other angles | 0.9 |
| 4 | differs in other angles | 10.6 |

c1cc2c(cc1CCC[C@H]1CCCC[C@H]3NC[C@@H]13)OCCC2

| conformer | shape | ΔE (kJ/mol) |
| --- | --- | --- |
| 1 | C5-C6-C7-C8 116°; C6-C7-C8-C9 -55°; C7-C8-C9-C10 -56°; C8-C9-C10-C11 178° | 0.0 |
| 2 | C5-C6-C7-C8 -72°; C6-C7-C8-C9 -62°; C7-C8-C9-C10 -179°; C8-C9-C10-C11 74° | 1.6 |
| 3 | C5-C6-C7-C8 95°; C6-C7-C8-C9 -176°; C7-C8-C9-C10 -58°; C8-C9-C10-C11 -179° | 2.2 |
| 4 | C5-C6-C7-C8 -175°; C6-C7-C8-C9 179°; C7-C8-C9-C10 -172°; C8-C9-C10-C11 176° | 7.0 |
| 5 | C5-C6-C7-C8 -175°; C6-C7-C8-C9 179°; C7-C8-C9-C10 -180°; C8-C9-C10-C11 73° | 7.3 |